## Computed isomers (gas phase, 298.15 K)

### C10H11BO3 (±0.6 kcal/mol)

{"isomer": "O=C=C(CB(O)O)Cc1ccccc1", "enthalpy_above_the_lowest_of_these_kcal_per_mol": 0.0}
{"isomer": "OB(O)/C=C/C=C/Oc1ccccc1", "enthalpy_above_the_lowest_of_these_kcal_per_mol": 10.6}
{"isomer": "C=C(/C=C/Oc1ccccc1)B(O)O", "enthalpy_above_the_lowest_of_these_kcal_per_mol": 13.1}
{"isomer": "C#Cc1cc(B(O)O)ccc1CCO", "enthalpy_above_the_lowest_of_these_kcal_per_mol": 19.2}
{"isomer": "OB(O)/C=C/C=C/C=C/c1ccco1", "enthalpy_above_the_lowest_of_these_kcal_per_mol": 21.6}
{"isomer": "OB(O)CC=C=COc1ccccc1", "enthalpy_above_the_lowest_of_these_kcal_per_mol": 28.5}

### C11H11NO3 (±0.2 kcal/mol)

{"isomer": "O=C[C@@H](/C=C/c1ccncc1)CC(=O)O", "enthalpy_above_the_lowest_of_these_kcal_per_mol": 0.0}
{"isomer": "O=C[C@@H](/C=C\\c1ccncc1)CC(=O)O", "enthalpy_above_the_lowest_of_these_kcal_per_mol": 2.3}